Calculated positions (Å), relaxed molecules. Atoms in the order of the SMILES, hydrogens last

atom x y z
C1 -0.059 -1.089 2.914
O2 -0.520 -1.191 1.576
C3 -1.123 0.001 1.113
C4 -2.517 0.114 1.737
O5 -2.810 0.562 2.807
O6 -3.423 -0.438 0.899
C7 -2.771 -0.913 -0.293
C8 -1.452 -0.148 -0.363
C9 -0.381 -0.812 -1.218
C10 0.861 0.034 -1.310
C11 0.975 1.018 -2.292
C12 2.098 1.835 -2.355
C13 3.127 1.679 -1.432
C14 3.024 0.700 -0.450
C15 1.899 -0.116 -0.389
H16 0.666 -0.276 3.005
H17 0.422 -2.035 3.147
H18 -0.880 -0.911 3.609
H19 -0.509 0.870 1.355
H20 -2.604 -1.985 -0.194
H21 -3.433 -0.718 -1.130
H22 -1.656 0.856 -0.746
H23 -0.142 -1.786 -0.792
H24 -0.785 -0.977 -2.218
H25 0.180 1.140 -3.017
H26 2.172 2.589 -3.126
H27 4.001 2.311 -1.481
H28 3.822 0.569 0.268
H29 1.818 -0.879 0.375

Bonds of each atom but hydrogen, with their lengths:
C1: O2 1.419, H16 1.093, H17 1.087, H18 1.090
O2: C1 1.419, C3 1.414
C3: O2 1.414, C4 1.531, C8 1.520, H19 1.091
C4: C3 1.531, O5 1.196, O6 1.352
O5: C4 1.196
O6: C4 1.352, C7 1.439
C7: O6 1.439, C8 1.526, H20 1.089, H21 1.085
C8: C3 1.520, C7 1.526, C9 1.523, H22 1.094
C9: C8 1.523, C10 1.506, H23 1.090, H24 1.091
C10: C9 1.506, C11 1.395, C15 1.396
C11: C10 1.395, C12 1.390, H25 1.083
C12: C11 1.390, C13 1.391, H26 1.081
C13: C12 1.391, C14 1.390, H27 1.080
C14: C13 1.390, C15 1.391, H28 1.081
C15: C10 1.396, C14 1.391, H29 1.083

Double bond: C4=O5
Aromatic bonds: C10:C11, C10:C15, C11:C12, C12:C13, C13:C14, C14:C15

SMILES: CO[C@@H]1C(=O)OC[C@@H]1Cc1ccccc1

atom x y z
C1 2.661 -2.239 -0.504
C2 1.409 -1.425 -0.202
C3 0.181 -2.319 -0.096
C4 1.250 -0.350 -1.275
N5 0.080 0.504 -1.086
C6 -1.070 0.237 -1.931
C7 0.165 1.452 -0.133
O8 1.171 1.607 0.554
C9 -1.033 2.343 0.138
S10 -2.128 1.618 1.348
C11 -1.133 1.497 2.798
O12 -3.179 2.561 1.589
O13 -2.446 0.289 0.907
H14 2.555 -2.775 -1.449
H15 3.543 -1.602 -0.571
H16 2.838 -2.977 0.278
H17 1.551 -0.906 0.748
H18 -0.001 -2.842 -1.039
H19 0.329 -3.077 0.674
H20 -0.711 -1.751 0.165
H21 1.148 -0.818 -2.257
H22 2.136 0.283 -1.285
H23 -1.940 0.788 -1.603
H24 -0.842 0.491 -2.967
H25 -1.324 -0.820 -1.876
H26 -1.673 2.552 -0.715
H27 -0.668 3.278 0.555
H28 -0.234 0.931 2.571
H29 -1.752 0.979 3.527
H30 -0.887 2.497 3.142

Bonds of each atom but hydrogen, with their lengths:
C1: C2 1.524, H14 1.092, H15 1.090, H16 1.090
C2: C1 1.524, C3 1.523, C4 1.527, H17 1.092
C3: C2 1.523, H18 1.094, H19 1.091, H20 1.089
C4: C2 1.527, N5 1.461, H21 1.093, H22 1.089
N5: C4 1.461, C6 1.452, C7 1.347
C6: N5 1.452, H23 1.081, H24 1.091, H25 1.088
C7: N5 1.347, O8 1.228, C9 1.517
O8: C7 1.228
C9: C7 1.517, S10 1.786, H26 1.087, H27 1.087
S10: C9 1.786, C11 1.763, O12 1.432, O13 1.436
C11: S10 1.763, H28 1.086, H29 1.088, H30 1.086
O12: S10 1.432
O13: S10 1.436

Double bonds: C7=O8, S10=O12, S10=O13

SMILES: CC(C)CN(C)C(=O)CS(C)(=O)=O

atom x y z
O1 0.469 -4.198 1.738
C2 0.229 -3.193 0.796
C3 1.114 -3.103 -0.405
C4 1.255 -2.108 0.734
C5 0.836 -0.711 0.532
C6 1.451 0.339 1.079
C7 1.055 1.780 0.896
C8 -0.126 1.985 -0.009
C9 0.045 2.077 -1.391
C10 -1.048 2.231 -2.235
C11 -2.333 2.296 -1.707
C12 -2.516 2.204 -0.332
C13 -1.419 2.048 0.508
H14 0.186 -5.032 1.359
H15 -0.808 -2.898 0.689
H16 0.689 -2.747 -1.332
H17 1.889 -3.849 -0.495
H18 2.105 -2.267 1.385
H19 -0.026 -0.551 -0.107
H20 2.315 0.166 1.714
H21 1.914 2.333 0.508
H22 0.839 2.211 1.878
H23 1.044 2.025 -1.804
H24 -0.897 2.306 -3.303
H25 -3.184 2.422 -2.362
H26 -3.511 2.257 0.087
H27 -1.565 1.975 1.578

Bonds of each atom but hydrogen, with their lengths:
O1: C2 1.398, H14 0.959
C2: O1 1.398, C3 1.495, C4 1.495, H15 1.083
C3: C2 1.495, C4 1.519, H16 1.080, H17 1.079
C4: C2 1.495, C3 1.519, C5 1.472, H18 1.082
C5: C4 1.472, C6 1.334, H19 1.085
C6: C5 1.334, C7 1.506, H20 1.086
C7: C6 1.506, C8 1.502, H21 1.093, H22 1.094
C8: C7 1.502, C9 1.396, C13 1.394
C9: C8 1.396, C10 1.389, H23 1.082
C10: C9 1.389, C11 1.391, H24 1.081
C11: C10 1.391, C12 1.390, H25 1.081
C12: C11 1.390, C13 1.390, H26 1.081
C13: C8 1.394, C12 1.390, H27 1.082

Double bond: C5=C6
Aromatic bonds: C8:C9, C8:C13, C9:C10, C10:C11, C11:C12, C12:C13

C5=C6 E: C4 and C7 on opposite sides

SMILES: O[C@@H]1C[C@H]1/C=C/Cc1ccccc1

atom x y z
C1 1.321 -0.340 1.902
C2 0.220 -0.984 1.519
C3 -0.532 -0.744 0.245
O4 -0.038 0.440 -0.420
C5 -0.591 1.599 -0.060
O6 -1.462 1.732 0.765
C7 0.020 2.748 -0.815
S8 1.390 3.551 0.085
C9 0.495 3.974 1.580
O10 2.366 2.500 0.449
C11 -0.447 -1.894 -0.776
C12 -1.331 -1.551 -1.973
C13 0.992 -2.110 -1.239
C14 -0.976 -3.168 -0.119
H15 1.789 -0.589 2.843
H16 1.772 0.444 1.307
H17 -0.203 -1.752 2.154
H18 -1.584 -0.572 0.484
H19 0.463 2.418 -1.751
H20 -0.730 3.516 -0.990
H21 0.125 3.070 2.057
H22 -0.326 4.643 1.335
H23 1.216 4.479 2.218
H24 -2.365 -1.390 -1.663
H25 -0.980 -0.653 -2.479
H26 -1.319 -2.371 -2.692
H27 1.027 -2.933 -1.954
H28 1.641 -2.356 -0.400
H29 1.386 -1.217 -1.721
H30 -1.974 -3.014 0.297
H31 -1.043 -3.961 -0.864
H32 -0.319 -3.514 0.677

Bonds of each atom but hydrogen, with their lengths:
C1: C2 1.332, H15 1.080, H16 1.083
C2: C1 1.332, C3 1.499, H17 1.083
C3: C2 1.499, O4 1.445, C11 1.540, H18 1.092
O4: C3 1.445, C5 1.334
C5: O4 1.334, O6 1.207, C7 1.505
O6: C5 1.207
C7: C5 1.505, S8 1.825, H19 1.087, H20 1.088
S8: C7 1.825, C9 1.793, O10 1.480
C9: S8 1.793, H21 1.087, H22 1.087, H23 1.087
O10: S8 1.480
C11: C3 1.540, C12 1.527, C13 1.527, C14 1.528
C12: C11 1.527, H24 1.091, H25 1.089, H26 1.091
C13: C11 1.527, H27 1.091, H28 1.089, H29 1.089
C14: C11 1.528, H30 1.092, H31 1.090, H32 1.089

Double bonds: C1=C2, C5=O6, S8=O10

C3 [C@@H]: H18, O4, C11 clockwise seen from C2

SMILES: C=C[C@@H](OC(=O)C[S@@](C)=O)C(C)(C)C

atom x y z
C1 -0.507 0.173 2.466
S2 -1.743 0.842 1.347
O3 -2.245 2.090 1.964
C4 -0.594 1.329 -0.030
C5 0.284 2.440 0.489
O6 1.444 2.280 0.786
C7 0.135 0.126 -0.516
C8 -0.369 -0.705 -1.431
C9 0.311 -1.946 -1.917
N10 1.613 -2.141 -1.297
H11 0.258 0.918 2.670
H12 -0.076 -0.728 2.036
H13 -1.052 -0.068 3.376
H14 -1.291 1.729 -0.768
H15 -0.212 3.411 0.626
H16 1.090 -0.082 -0.054
H17 -1.332 -0.488 -1.882
H18 0.344 -1.910 -3.013
H19 -0.316 -2.804 -1.663
H20 2.262 -1.432 -1.614
H21 1.998 -3.034 -1.571

Bonds of each atom but hydrogen, with their lengths:
C1: S2 1.797, H11 1.087, H12 1.087, H13 1.088
S2: C1 1.797, O3 1.480, C4 1.858
O3: S2 1.480
C4: S2 1.858, C5 1.508, C7 1.488, H14 1.091
C5: C4 1.508, O6 1.208, H15 1.099
O6: C5 1.208
C7: C4 1.488, C8 1.335, H16 1.081
C8: C7 1.335, C9 1.496, H17 1.085
C9: C8 1.496, N10 1.455, H18 1.097, H19 1.093
N10: C9 1.455, H20 1.012, H21 1.010

Double bonds: S2=O3, C5=O6, C7=C8

C4 [C@@H]: H14, C5, C7 clockwise seen from S2
C7=C8 E: C4 and C9 on opposite sides

SMILES: C[S@@](=O)[C@@H](C=O)/C=C/CN

atom x y z
C1 -2.344 -0.968 -1.336
S2 -1.048 0.263 -1.196
O3 -1.706 1.585 -1.041
C4 -0.517 -0.216 0.469
C5 0.453 0.822 1.013
C6 1.785 0.865 0.280
N7 2.475 -0.448 0.455
O8 2.403 -1.252 -0.463
O9 3.024 -0.648 1.527
H10 -3.068 -0.805 -0.539
H11 -1.902 -1.961 -1.273
H12 -2.813 -0.828 -2.305
H13 -0.074 -1.211 0.404
H14 -1.414 -0.254 1.087
H15 -0.006 1.807 0.929
H16 0.639 0.629 2.070
H17 1.669 1.009 -0.789
H18 2.442 1.613 0.709

Bonds of each atom but hydrogen, with their lengths:
C1: S2 1.793, H10 1.089, H11 1.089, H12 1.086
S2: C1 1.793, O3 1.485, C4 1.812
O3: S2 1.485
C4: S2 1.812, C5 1.521, H13 1.091, H14 1.090
C5: C4 1.521, C6 1.521, H15 1.090, H16 1.090
C6: C5 1.521, N7 1.494, H17 1.085, H18 1.084
N7: C6 1.494, O8 1.222, O9 1.221
O8: N7 1.222
O9: N7 1.221

Double bonds: S2=O3, N7=O8

SMILES: C[S@@](=O)CCC[N+](=O)[O-]